**Bond dissociation enthalpies (computed, isolated molecules, 298.15 K, ±0.4 kcal/mol)**

O=CCC(F)F

bond	radicals formed	bond dissociation enthalpy (kcal/mol)
C-C	[CH]=O + [CH2]C(F)F	83.7
C-C	[CH2]C=O + F[CH]F	86.7
C-H	O=[C]CC(F)F + [H]	90.0
C-H	O=C[CH]C(F)F + [H]	94.9
C-H	O=CC[C](F)F + [H]	101.9
C-F	O=CC[CH]F + [F]	120.4

O=CCC1CC1

bond	radicals formed	bond dissociation enthalpy (kcal/mol)
C-C	[CH]=O + [CH2]C1CC1	80.3
C-H	O=C[CH]C1CC1 + [H]	86.6
C-H	O=[C]CC1CC1 + [H]	89.0
C-C	[CH2]C=O + [CH]1CC1	91.3
C-H	O=CC[C]1CC1 + [H]	106.2
C-H	O=CCC1[CH]C1 + [H]	108.8

O=CCC1CO1

bond	radicals formed	bond dissociation enthalpy (kcal/mol)
C-C	[CH]=O + [CH2]C1CO1	80.4
C-C	[CH2]C=O + [CH]1CO1	88.3
C-H	O=[C]CC1CO1 + [H]	89.4
C-H	O=C[CH]C1CO1 + [H]	89.6
C-H	O=CC[C]1CO1 + [H]	102.9
C-H	O=CCC1[CH]O1 + [H]	103.9

O=CCS

bond	radicals formed	bond dissociation enthalpy (kcal/mol)
C-S	[CH2]C=O + [SH]	67.1
C-C	[CH]=O + [CH2]S	76.7
C-H	O=C[CH]S + [H]	80.7
S-H	O=CC[S] + [H]	87.6
C-H	O=[C]CS + [H]	89.7

O=CC[N+](=O)[O-]

bond	radicals formed	bond dissociation enthalpy (kcal/mol)
C-N	[CH2]C=O + O=[N+][O-]	49.5
C-C	[CH]=O + [CH2][N+](=O)[O-]	79.1
C-H	O=[C]C[N+](=O)[O-] + [H]	90.5
C-H	O=C[CH][N+](=O)[O-] + [H]	93.9

O=CCc1ccc(C(F)(F)F)cc1

bond	radicals formed	bond dissociation enthalpy (kcal/mol)
C-C	[CH]=O + [CH2]c1ccc(C(F)(F)F)cc1	70.4
C-H	O=C[CH]c1ccc(C(F)(F)F)cc1 + [H]	83.0
C-H	O=[C]Cc1ccc(C(F)(F)F)cc1 + [H]	89.3
C-C	[CH2]C=O + FC(F)(F)c1cc[c]cc1	95.4
C-C	O=CCc1cc[c]cc1 + F[C](F)F	110.5
C-H	O=CCc1[c]cc(C(F)(F)F)cc1 + [H]	113.3
C-H	O=CCc1c[c]c(C(F)(F)F)cc1 + [H]	114.3
C-F	O=CCc1ccc([C](F)F)cc1 + [F]	119.0

O=CCc1ccc(Cl)cc1

bond	radicals formed	bond dissociation enthalpy (kcal/mol)
C-C	[CH]=O + [CH2]c1ccc(Cl)cc1	70.4
C-H	O=C[CH]c1ccc(Cl)cc1 + [H]	82.1
C-H	O=[C]Cc1ccc(Cl)cc1 + [H]	89.4
C-C	[CH2]C=O + Clc1cc[c]cc1	95.8
C-Cl	O=CCc1cc[c]cc1 + [Cl]	96.9
C-H	O=CCc1[c]cc(Cl)cc1 + [H]	112.9
C-H	O=CCc1c[c]c(Cl)cc1 + [H]	114.5

O=CCc1ccc([N+](=O)[O-])cc1

bond	radicals formed	bond dissociation enthalpy (kcal/mol)
C-C	[CH]=O + [CH2]c1ccc([N+](=O)[O-])cc1	69.4
C-N	O=CCc1cc[c]cc1 + O=[N+][O-]	73.3
C-H	O=C[CH]c1ccc([N+](=O)[O-])cc1 + [H]	82.8
C-H	O=[C]Cc1ccc([N+](=O)[O-])cc1 + [H]	89.2
C-C	[CH2]C=O + O=[N+]([O-])c1cc[c]cc1	95.4
C-H	O=CCc1[c]cc([N+](=O)[O-])cc1 + [H]	113.5
C-H	O=CCc1c[c]c([N+](=O)[O-])cc1 + [H]	115.7